Computed proton affinities of CC(=O)C[SiH2]OCc1ccc(C#N)cc1 (isolated molecules, 298.15 K, ±3 kJ/mol):

ion formed                        atom  proton affinity (kJ/mol)
CC(=[OH+])C[SiH2]OCc1ccc(C#N)cc1  O     864.5
CC(=O)C[SiH2]OCc1ccc(C#[NH+])cc1  N     834.1